## Bond strengths of CC(C)(C)c1cc(NS(=O)(=O)c2cccnn2)ccn1 (computed, gas phase, 298.15 K, ±0.03 eV)

| bond | radicals formed | bond dissociation enthalpy (eV) |
| --- | --- | --- |
| C-H | CC(C)(C)c1cc(NS(=O)(=O)c2cccnn2)[c]cn1 + [H] (hydrogen atom) | 5.005 |
| C-H | CC(C)(C)c1cc(NS(=O)(=O)c2[c]ccnn2)ccn1 + [H] (hydrogen atom) | 4.952 |
| C-H | CC(C)(C)c1[c]c(NS(=O)(=O)c2cccnn2)ccn1 + [H] (hydrogen atom) | 4.906 |
| C-H | CC(C)(C)c1cc(NS(=O)(=O)c2c[c]cnn2)ccn1 + [H] (hydrogen atom) | 4.876 |
| C-H | CC(C)(C)c1cc(NS(=O)(=O)c2cc[c]nn2)ccn1 + [H] (hydrogen atom) | 4.769 |
| C-H | CC(C)(C)c1cc(NS(=O)(=O)c2cccnn2)c[c]n1 + [H] (hydrogen atom) | 4.643 |
| C-N | CC(C)(C)c1c[c]ccn1 + [NH]S(=O)(=O)c1cccnn1 | 4.613 |
| C-H | [CH2]C(C)(C)c1cc(NS(=O)(=O)c2cccnn2)ccn1 + [H] (hydrogen atom) | 4.442 |
| N-H | CC(C)(C)c1cc([N]S(=O)(=O)c2cccnn2)ccn1 + [H] (hydrogen atom) | 4.245 |
| C-C | C[C](C)C (tert-butyl radical) + O=S(=O)(Nc1c[c]ncc1)c1cccnn1 | 4.214 |
| C-S | CC(C)(C)c1cc(N[S](=O)=O)ccn1 + [c]1cccnn1 | 3.485 |
| C-C | [CH3] (methyl radical) + C[C](C)c1cc(NS(=O)(=O)c2cccnn2)ccn1 | 3.304 |
| N-S | CC(C)(C)c1cc([NH])ccn1 + O=[S](=O)c1cccnn1 | 2.960 |